# Calculated conformers (gas phase, atoms numbered as in the SMILES, hydrogens last, machine-learned potential, ±0.4 kJ/mol)

## CSCNC(=O)c1cccc(CO)c1

| conformer | shape | ΔE (kJ/mol) |
| --- | --- | --- |
| 1 | C1-S2-C3-N4 -65°; S2-C3-N4-C5 106°; C3-N4-C5-O6 7°; N4-C5-C7-C8 27°; C10-C11-C12-O13 43° | 0.0 |
| 2 | C1-S2-C3-N4 66°; S2-C3-N4-C5 -105°; C3-N4-C5-O6 -8°; N4-C5-C7-C8 -25°; C10-C11-C12-O13 42° | 0.4 |
| 3 | C1-S2-C3-N4 65°; S2-C3-N4-C5 -105°; C3-N4-C5-O6 -7°; N4-C5-C7-C8 155°; C10-C11-C12-O13 -166° | 1.6 |
| 4 | C1-S2-C3-N4 64°; S2-C3-N4-C5 -104°; C3-N4-C5-O6 -8°; N4-C5-C7-C8 -24°; C10-C11-C12-O13 -3° | 2.5 |

## CSCNC(=O)c1cccc(S(C)(=O)=O)c1

| conformer | shape | ΔE (kJ/mol) |
| --- | --- | --- |
| 1 | C1-S2-C3-N4 -65°; S2-C3-N4-C5 102°; C3-N4-C5-O6 6°; N4-C5-C7-C8 158°; C10-C11-S12-C13 87° | 0.0 |
| 2 | C1-S2-C3-N4 67°; S2-C3-N4-C5 -105°; C3-N4-C5-O6 -6°; N4-C5-C7-C8 157°; C10-C11-S12-C13 90° | 1.0 |
| 3 | C1-S2-C3-N4 -65°; S2-C3-N4-C5 105°; C3-N4-C5-O6 8°; N4-C5-C7-C8 -168°; C10-C11-S12-C13 86° | 2.3 |
| 4 | C1-S2-C3-N4 -66°; S2-C3-N4-C5 106°; C3-N4-C5-O6 7°; N4-C5-C7-C8 30°; C10-C11-S12-C13 99° | 4.2 |

## CSc1cccc(C(=O)NCBr)c1

| conformer | shape | ΔE (kJ/mol) |
| --- | --- | --- |
| 1 | C1-S2-C3-C4 180°; C6-C7-C8-O9 155°; C7-C8-N10-C11 170°; C8-N10-C11-Br12 -91° | 0.0 |
| 2 | C1-S2-C3-C4 1°; C6-C7-C8-O9 26°; C7-C8-N10-C11 -171°; C8-N10-C11-Br12 92° | 2.8 |
| 3 | C1-S2-C3-C4 -100°; C6-C7-C8-O9 25°; C7-C8-N10-C11 -170°; C8-N10-C11-Br12 90° | 6.6 |
| 4 | C1-S2-C3-C4 179°; C6-C7-C8-O9 133°; C7-C8-N10-C11 -35°; C8-N10-C11-Br12 -72° | 13.6 |

## CSc1cccc(C(=O)NCC(=O)O)c1

| conformer | shape | ΔE (kJ/mol) |
| --- | --- | --- |
| 1 | C1-S2-C3-C4 -180°; C6-C7-C8-O9 161°; C7-C8-N10-C11 -176°; C8-N10-C11-C12 169°; N10-C11-C12-O13 -3° | 0.0 |
| 2 | C1-S2-C3-C4 175°; C6-C7-C8-O9 -164°; C7-C8-N10-C11 178°; C8-N10-C11-C12 -176°; N10-C11-C12-O13 3° | 0.1 |
| 3 | C1-S2-C3-C4 -178°; C6-C7-C8-O9 -19°; C7-C8-N10-C11 -177°; C8-N10-C11-C12 173°; N10-C11-C12-O13 -4° | 2.3 |
| 4 | C1-S2-C3-C4 1°; C6-C7-C8-O9 162°; C7-C8-N10-C11 -176°; C8-N10-C11-C12 170°; N10-C11-C12-O13 -2° | 3.0 |
| 5 | C1-S2-C3-C4 60°; C6-C7-C8-O9 -17°; C7-C8-N10-C11 -178°; C8-N10-C11-C12 173°; N10-C11-C12-O13 -3° | 6.6 |

## CSc1cccc(C(=O)NCC(C)(C)C)c1

| conformer | shape | ΔE (kJ/mol) |
| --- | --- | --- |
| 1 | C1-S2-C3-C4 180°; C6-C7-C8-O9 154°; C7-C8-N10-C11 178°; C8-N10-C11-C12 -103°; N10-C11-C12-C13 59° | 0.0 |
| 2 | C1-S2-C3-C4 -178°; C6-C7-C8-O9 160°; C7-C8-N10-C11 -178°; C8-N10-C11-C12 101°; N10-C11-C12-C13 62° | 0.1 |
| 3 | C1-S2-C3-C4 0°; C6-C7-C8-O9 25°; C7-C8-N10-C11 179°; C8-N10-C11-C12 103°; N10-C11-C12-C13 61° | 2.3 |
| 4 | C1-S2-C3-C4 -3°; C6-C7-C8-O9 25°; C7-C8-N10-C11 177°; C8-N10-C11-C12 -99°; N10-C11-C12-C13 -61° | 2.7 |
| 5 | C1-S2-C3-C4 179°; C6-C7-C8-O9 28°; C7-C8-N10-C11 -180°; C8-N10-C11-C12 104°; N10-C11-C12-C13 -60° | 2.9 |

## CSc1cccc(C(=O)NCC=O)c1

| conformer | shape | ΔE (kJ/mol) |
| --- | --- | --- |
| 1 | C1-S2-C3-C4 -177°; C6-C7-C8-O9 164°; C7-C8-N10-C11 -177°; C8-N10-C11-C12 171°; N10-C11-C12-O13 -2° | 0.0 |
| 2 | C1-S2-C3-C4 -1°; C6-C7-C8-O9 20°; C7-C8-N10-C11 178°; C8-N10-C11-C12 -174°; N10-C11-C12-O13 2° | 3.1 |
| 3 | C1-S2-C3-C4 121°; C6-C7-C8-O9 -19°; C7-C8-N10-C11 -178°; C8-N10-C11-C12 173°; N10-C11-C12-O13 -1° | 7.0 |
| 4 | C1-S2-C3-C4 65°; C6-C7-C8-O9 -160°; C7-C8-N10-C11 178°; C8-N10-C11-C12 -173°; N10-C11-C12-O13 2° | 7.9 |